Reaction energies, computed (gas phase, 298.15 K, from a machine-learned potential, ±3 kJ/mol)

| reaction | type | reaction enthalpy (kJ/mol) | ΔG (kJ/mol) |
| --- | --- | --- | --- |
| CSC1CC(c2ccccc2)CCC1=O + methylamine (CN) → CN=C1CCC(c2ccccc2)CC1SC + water (O) | imine formation with methylamine | -4 | 1 |
| CC(C)(C)c1cocc1C(C)(C)C + chlorine (ClCl) → CC(C)(C)c1cocc1C(C)(C)CCl + hydrogen chloride (Cl) | chlorination of a saturated carbon | -121 | -120 |
| CC(C)C1CCOCS1 + hydrogen peroxide (OO) → CC(C)C1CCOCS1=O + water (O) | oxidation of the sulfur atom with hydrogen peroxide | -211 | -205 |